Computed enthalpies of isomers (gas phase, 298.15 K, ±0.009 eV):

C8H16O3S

isomer,enthalpy above the lowest of these (eV)
CC(C)[C@H]1C[C@@H](S(C)(=O)=O)CO1,0.000
CC(C)[C@H]1C[C@H](S(C)(=O)=O)CO1,0.030

C5H9ClO3S

isomer,enthalpy above the lowest of these (eV)
C[S@](=O)C[C@@H](Cl)CC(=O)O,0.080
C[S@](=O)C[C@H](Cl)CC(=O)O,0.000